Calculated bond dissociation enthalpy by substituent (gas phase, 298.15 K, ±0.02 eV)

substituent	molecule	product	bond dissociation enthalpy (eV)
methyl	CCOS(=O)(=O)OC	CCOS([O])(=O)=O + [CH3]	3.776
H	dimethyl sulfate, COS(=O)(=O)OC	[CH3] + COS([O])(=O)=O	3.796
isopropyl	COS(=O)(=O)OCC(C)C	[CH3] + CC(C)COS([O])(=O)=O	3.800
silyl	COS(=O)(=O)OC[SiH3]	[CH3] + [O]S(=O)(=O)OC[SiH3]	3.802
isopropenyl	C=C(C)COS(=O)(=O)OC	C=C(C)COS([O])(=O)=O + [CH3]	3.803
propynyl	CC#CCOS(=O)(=O)OC	CC#CCOS([O])(=O)=O + [CH3]	3.815
mercapto	COS(=O)(=O)OCS	[CH3] + [O]S(=O)(=O)OCS	3.828
carbamoyl	COS(=O)(=O)OCC(N)=O	[CH3] + NC(=O)COS([O])(=O)=O	3.835
propargyl	C#CCCOS(=O)(=O)OC	C#CCCOS([O])(=O)=O + [CH3]	3.845
4-methoxyphenyl	COc1ccc(COS(=O)(=O)OC)cc1	COc1ccc(COS([O])(=O)=O)cc1 + [CH3]	3.845
trifluoromethoxy	COS(=O)(=O)OCOC(F)(F)F	[CH3] + [O]S(=O)(=O)OCOC(F)(F)F	3.850
4-pyridyl	COS(=O)(=O)OCc1ccncc1	[CH3] + [O]S(=O)(=O)OCc1ccncc1	3.855
difluoromethyl	COS(=O)(=O)OCC(F)F	[CH3] + [O]S(=O)(=O)OCC(F)F	3.868
4-(trifluoromethyl)phenyl	COS(=O)(=O)OCc1ccc(C(F)(F)F)cc1	[CH3] + [O]S(=O)(=O)OCc1ccc(C(F)(F)F)cc1	3.878
2-oxopropyl	COS(=O)(=O)OCCC(C)=O	[CH3] + CC(=O)CCOS([O])(=O)=O	3.889
carboxymethyl	COS(=O)(=O)OCCC(=O)O	[CH3] + [O]S(=O)(=O)OCCC(=O)O	3.894
methoxycarbonyl	COC(=O)COS(=O)(=O)OC	COC(=O)COS([O])(=O)=O + [CH3]	3.906
cyanomethyl	COS(=O)(=O)OCCC#N	[CH3] + N#CCCOS([O])(=O)=O	3.906
bromo	COS(=O)(=O)OCBr	[CH3] + [O]S(=O)(=O)OCBr	3.913
nitro	COS(=O)(=O)OC[N+](=O)[O-]	[CH3] + [O]S(=O)(=O)OC[N+](=O)[O-]	3.948